**Bond dissociation enthalpy by substituent, calculated (gas phase, 298.15 K, machine-learned potential, ±0.5 kcal/mol)**

substituent,molecule,product,bond dissociation enthalpy (kcal/mol)
mercapto,CC(C)(C#N)CS,[CH2]C(C)(C#N)CS + [H],103.3
ethynyl,C#CCC(C)(C)C#N,C#CCC([CH2])(C)C#N + [H],103.6
isopropyl,CC(C)CC(C)(C)C#N,[CH2]C(C)(C#N)CC(C)C + [H],103.6
carbamoyl,CC(C)(C#N)CC(N)=O,[CH2]C(C)(C#N)CC(N)=O + [H],103.6
aminomethyl,CC(C)(C#N)CCN,[CH2]C(C)(C#N)CCN + [H],103.2
acetyl,CC(=O)CC(C)(C)C#N,[CH2]C(C)(C#N)CC(C)=O + [H],103.2
vinyl,C=CCC(C)(C)C#N,[CH2]C(C)(C#N)CC=C + [H],103.6
phenyl,CC(C)(C#N)Cc1ccccc1,[CH2]C(C)(C#N)Cc1ccccc1 + [H],103.6
chloro,CC(C)(C#N)CCl,[CH2]C(C)(C#N)CCl + [H],103.9
fluoro,CC(C)(C#N)CF,[CH2]C(C)(C#N)CF + [H],103.7
acetoxy,CC(=O)OCC(C)(C)C#N,[CH2]C(C)(C#N)COC(C)=O + [H],103.7
nitro,CC(C)(C#N)C[N+](=O)[O-],[CH2]C(C)(C#N)C[N+](=O)[O-] + [H],103.9

substituent,molecule,product,bond dissociation enthalpy (kcal/mol)
chloro,CC(CCCO)OC(=O)CCl,C[C](CCCO)OC(=O)CCl + [H],99.8
H,CC(=O)OC(C)CCCO,C[C](CCCO)OC(C)=O + [H],98.8
trifluoromethoxy,CC(CCCO)OC(=O)COC(F)(F)F,C[C](CCCO)OC(=O)COC(F)(F)F + [H],98.7
2-thienyl,CC(CCCO)OC(=O)Cc1cccs1,C[C](CCCO)OC(=O)Cc1cccs1 + [H],97.9
methoxymethyl,COCCC(=O)OC(C)CCCO,COCCC(=O)O[C](C)CCCO + [H],97.7
bromo,CC(CCCO)OC(=O)CBr,C[C](CCCO)OC(=O)CBr + [H],99.4